# Tautomeric equilibria (computed, isolated molecules, 298.15 K, machine-learned potential, ±2 kJ/mol)

tautomer A: tautomer B, ΔH (A to B) (kJ/mol), ΔG (A to B) (kJ/mol)
C=C(O)c1ccc(ON=O)cc1: CC(=O)c1ccc(ON=O)cc1, -51.6, -53.2
C=C(O)c1ccc(S(C)(=O)=O)cc1: CC(=O)c1ccc(S(C)(=O)=O)cc1, -46.8, -48.4
C=C(O)c1ccc(S)cc1: CC(=O)c1ccc(S)cc1, -52.8, -53.8
C=C(O)C1=CCC(=S)C=C1: CC(=O)c1ccc(S)cc1, -159.5, -160.9
CC(=O)C1C=CC(=S)C=C1: CC(=O)c1ccc(S)cc1, -110.2, -110.8
CC(=O)C1=CCC(=S)C=C1: CC(=O)c1ccc(S)cc1, -104.2, -104.1
CC(C)(C)c1ccc(C(=N)O)cc1: CC(C)(C)c1ccc(C(N)=O)cc1, -46.9, -47.9
CC(C)(C)C1=CCC(=O)C=C1: CC(C)(C)c1ccc(O)cc1, -70.0, -67.7
CC(C)(C)C1=CCC(=S)C=C1: CC(C)(C)c1ccc(S)cc1, -99.6, -101.9
CC(C)=C1C=CC(C(=O)O)C=C1: CC(C)c1ccc(C(=O)O)cc1, -127.6, -123.2
CC(C)=c1ccc(=C(O)O)cc1: CC(C)c1ccc(C(=O)O)cc1, -179.0, -172.2
CC(C)C1=CCC(=S)C=C1: CC(C)c1ccc(S)cc1, -101.1, -102.9